Reaction enthalpies from bond strengths, calculated (isolated molecules, 298.15 K, bond dissociation enthalpies in kJ/mol, ±2 kJ/mol):

C#CCC(=O)CC(C)(C)C + OO (hydrogen peroxide) → CC(C)(C)O (tert-butanol) + C#CCC(=O)CO: ΔH -231 kJ/mol
  broken: C-C in C#CCC(=O)CC(C)(C)C 335, O-O in OO (hydrogen peroxide) 210
  formed: C-O in CC(C)(C)O (tert-butanol) 402, C-O in C#CCC(=O)CO 374